## Geometry, calculated (isolated molecules, Å, at the energy minimum)

### CCOC[C@H](C)[C@H]1CC[C@@H](/C=N\[C@H]2CSc3cccc(C)c32)O1, C19H27NO2S

50
CCOC[C@H](C)[C@H]1CC[C@@H](/C=N\[C@H]2CSc3cccc(C)c32)O1
C -1.10 -3.91 -0.58
C -2.97 -2.07 -1.62
H -2.70 -3.11 -3.47
N 0.11 -2.61 2.01
H 1.57 -1.97 -1.01
S -3.21 -0.88 0.89
C 0.46 -0.71 0.40
H 3.15 3.91 -1.55
H -0.36 -5.22 0.97
H -1.46 -0.71 2.53
H -1.50 5.88 1.95
H 0.90 -4.46 0.02
C 0.82 -1.73 1.44
H 1.49 3.52 -1.98
C -2.13 -1.51 2.22
H 0.29 1.64 -0.72
C -1.64 -2.92 0.24
C 1.92 3.24 0.77
H -3.70 -1.37 -2.01
C -1.11 5.26 1.15
C 2.29 2.32 -0.37
C -2.59 -2.03 -0.28
H -1.66 -3.61 2.24
H -0.05 -5.78 -0.68
H 2.67 -0.01 -1.62
O 0.68 3.86 0.47
C 0.89 -1.12 -1.04
H -0.60 -0.46 0.41
H 0.02 -1.40 -1.62
H 0.95 5.46 1.75
O 1.21 0.46 0.70
C 1.27 1.20 -0.52
H -1.00 5.87 0.25
C -1.33 -2.72 1.70
H 1.25 0.42 -2.56
H 2.70 4.00 0.91
C -2.41 -3.05 -2.43
H 2.81 2.45 -2.48
H 0.13 4.06 2.45
H 3.24 1.85 -0.11
H -1.83 4.46 0.94
H 1.87 -1.70 1.72
H -2.76 -1.78 3.06
C 0.22 4.67 1.54
H -1.08 -4.73 -2.55
C 1.59 0.14 -1.57
C -0.10 -4.90 -0.04
C 2.45 3.09 -1.68
C -1.50 -3.96 -1.91
H 1.83 2.67 1.70

Rotational constants (GHz): 0.380, 0.142, 0.130

### C=C[C@H](F)C[C@H](C=C)OC(C)=O, C9H13FO2

25
C=C[C@H](F)C[C@H](C=C)OC(C)=O
C -0.88 -1.51 -1.28
H -0.50 0.02 2.85
H -2.66 -1.72 1.69
H -1.24 1.63 3.01
F -0.89 -2.68 -2.05
C -1.28 -1.88 0.11
C 1.92 1.13 -1.34
H -0.20 1.12 -1.30
C -0.42 1.07 2.57
C 0.63 0.52 -0.92
C 0.51 -0.91 -1.42
C 2.86 1.59 -0.51
H 2.74 1.54 0.56
O 0.54 0.51 0.51
H -3.06 -0.75 0.17
H 2.07 1.19 -2.41
C -2.39 -1.43 0.69
H 1.24 -1.54 -0.91
H 0.76 -0.92 -2.49
C -0.49 1.18 1.08
O -1.33 1.77 0.46
H -0.61 -2.55 0.63
H -1.63 -0.84 -1.72
H 0.53 1.45 2.93
H 3.77 2.02 -0.90

Rotational constants (GHz): 1.067, 0.778, 0.511

### C#Cc1ccc(OC(F)(F)F)cc1C#C, C11H5F3O

20
C#Cc1ccc(OC(F)(F)F)cc1C#C
C 0.93 0.16 0.02
C -0.20 0.02 0.82
C -1.55 -0.34 -1.16
C -0.42 -0.19 -1.95
H -0.50 -0.27 -3.02
C 2.94 0.32 -2.93
C 0.83 0.06 -1.38
C 3.25 0.63 1.19
C 1.98 0.20 -2.21
C -1.43 -0.23 0.23
C -2.66 -0.32 2.25
C 2.19 0.42 0.65
H 3.79 0.42 -3.56
O -2.63 -0.39 0.91
H -2.52 -0.53 -1.59
F -3.92 -0.50 2.62
H -0.10 0.10 1.89
F -1.91 -1.24 2.84
H 4.18 0.82 1.66
F -2.27 0.87 2.71

Rotational constants (GHz): 1.337, 0.335, 0.281

### N#Cc1ccc([C@H]2NC(=O)[C@@H]2C(=O)O)cc1, C11H8N2O3

24
N#Cc1ccc([C@H]2NC(=O)[C@@H]2C(=O)O)cc1
C -1.16 1.04 -2.41
H 1.37 -0.76 -1.55
H -4.76 0.92 -0.60
C 3.04 -2.57 2.32
H 2.80 -2.36 -0.33
C -0.32 1.10 -0.48
C 2.21 -1.65 1.61
C 2.19 -1.66 0.21
C 1.43 -0.73 2.32
H -0.53 1.99 0.12
H 0.03 0.88 2.17
H -1.71 -0.58 -1.00
O -1.63 1.11 -3.51
C 1.38 -0.76 -0.47
O -2.97 2.21 0.01
C -2.91 1.15 -0.56
H 0.73 2.06 -2.23
C 0.63 0.16 1.63
N 0.03 1.43 -1.87
H 1.46 -0.73 3.40
N 3.72 -3.32 2.89
O -3.98 0.41 -0.88
C 0.60 0.16 0.23
C -1.64 0.50 -1.03

Rotational constants (GHz): 1.242, 0.254, 0.231

### O=C(O)/C(=C\Oc1nsc(C(F)(F)F)c1Cl)c1nnco1, C9H3ClF3N3O4S

24
O=C(O)/C(=C\Oc1nsc(C(F)(F)F)c1Cl)c1nnco1
H 0.56 -0.44 -1.13
C -0.57 2.83 -0.60
C 0.53 1.69 -2.62
N 1.11 2.32 -4.60
O -0.62 3.95 -1.33
H -0.24 3.82 -2.22
C -0.56 -1.25 2.49
O -0.98 2.80 0.53
C -0.64 -3.26 4.09
O -0.29 0.23 0.63
C 0.03 1.62 -1.25
N 0.53 2.72 -3.40
C 0.13 0.43 -0.63
N 0.26 -2.04 0.46
F -1.92 -3.18 4.43
O 1.09 0.60 -3.21
C -0.37 -2.57 2.79
C -0.18 -1.02 1.14
C 1.41 1.08 -4.44
F -0.33 -4.56 3.98
S 0.24 -3.38 1.42
F 0.09 -2.75 5.07
H 1.88 0.41 -5.13
Cl -1.15 -0.04 3.52

Rotational constants (GHz): 0.614, 0.115, 0.098

### C=CCOC(=O)CC1CC1, C8H12O2

22
C=CCOC(=O)CC1CC1
H 1.03 -2.03 -1.95
H 3.16 1.20 -3.34
H 0.30 -1.10 -3.28
H 0.30 0.98 3.44
C -1.07 -0.17 2.12
C -1.86 0.80 2.94
O -0.33 -0.56 -1.44
H 1.79 0.44 -4.31
H -0.78 -1.10 2.60
C -1.35 -0.28 0.65
H -2.60 1.39 2.43
H -1.65 0.68 0.24
C -0.41 1.07 2.64
C 1.90 -0.11 -2.28
C -0.17 -0.79 -0.13
H -2.12 0.52 3.95
H -2.18 -0.97 0.46
H 2.42 0.01 -1.34
H -0.19 1.85 1.92
C 0.74 -1.04 -2.29
C 2.31 0.55 -3.37
O 0.79 -1.35 0.34

Rotational constants (GHz): 3.272, 0.578, 0.555